Computed bond dissociation enthalpies of COCCN=C=N (gas phase, 298.15 K, ±0.019 eV)

bond	radicals formed	bond dissociation enthalpy (eV)
C-O	[CH3] (methyl radical) + N=C=NCC[O]	3.650
C-O	C[O] (methoxy radical) + [CH2]CN=C=N	3.782
C-C	[CH2]OC + [CH2]N=C=N	3.484
C-N	[CH2]COC + [N]=C=N	3.288
C-H	[CH2]OCCN=C=N + [H] (hydrogen atom)	4.184
C-H	CO[CH]CN=C=N + [H] (hydrogen atom)	4.144
C-H	COC[CH]N=C=N + [H] (hydrogen atom)	4.005
N-H	COCCN=C=[N] + [H] (hydrogen atom)	3.891